Enthalpies of isomers, computed (isolated molecules, 298.15 K):

C6H11NO3S (±0.009 eV)

isomer,relative enthalpy (eV)
C=CO[C@H](/C=C\N)S(C)(=O)=O,0.000
C=CO[C@H](/C=C/N)S(C)(=O)=O,0.100

C11H14N2O (±0.03 eV)

isomer,relative enthalpy (eV)
O=C(Nc1ccccc1)[C@H]1CCCN1,0.000
CC(C)n1cc2cc(CO)ccc2n1,0.866
C=C[C@]1(NC)OCCc2ccncc21,1.448
C=Cc1nc2c([nH]1)[C@]1(OC)CCC[C@H]21,2.824